## Geometry and vibrations of CC[C@H]1C(=O)N[C@H]1C(N)=O, C6H10N2O2, computed (isolated molecules, Å, at the energy minimum)

Harmonic vibrations (cm^-1): 68, 78, 99, 121, 169, 234, 277, 295, 318, 375, 432, 512, 518, 554, 624, 692, 739, 779, 807, 830, 916, 954, 1000, 1033, 1079, 1099, 1107, 1146, 1190, 1192, 1265, 1290, 1341, 1347, 1366, 1390, 1405, 1423, 1502, 1508, 1519, 1609, 1771, 1856, 3039, 3043, 3080, 3093, 3104, 3118, 3129, 3599, 3601, 3740
Zero-point energy: 4.487 eV
Entropy at 298.15 K (vibrations below 60 cm^-1 counted as 60): 418.5 J/(mol K)
Rotational constants (GHz): 1.887, 1.078, 0.809

20
C6H10N2O2
C -0.996 -1.325 -2.046
C -0.008 -0.526 -1.208
C -0.724 0.442 -0.285
C -1.436 -0.166 0.932
O -2.374 -0.892 1.114
N -0.573 0.465 1.813
C 0.113 1.234 0.769
C 1.613 1.062 0.667
N 2.157 0.134 1.489
O 2.252 1.729 -0.124
H -1.572 -0.666 -2.696
H -0.476 -2.046 -2.675
H -1.698 -1.864 -1.411
H 0.672 0.039 -1.847
H 0.609 -1.203 -0.613
H -1.394 1.091 -0.848
H -0.761 0.726 2.768
H -0.103 2.301 0.773
H 1.565 -0.459 2.039
H 3.133 -0.076 1.389